## Calculated reaction enthalpies from bond strengths (gas phase, 298.15 K, bond dissociation enthalpies in kJ/mol, machine-learned potential, ±2 kJ/mol)

C1NC2CCC2CO1 + CCl (chloromethane) → C (methane) + ClC1CC2NCOCC12; broken H-C in C1NC2CCC2CO1 423, C-Cl in CCl (chloromethane) 350; formed H-C in C (methane) 438, C-Cl in ClC1CC2NCOCC12 368; ΔH 773 - 806 = -33 kJ/mol